Reaction enthalpies from bond strengths, calculated (isolated molecules, 298.15 K, bond dissociation enthalpies in kJ/mol, ±2 kJ/mol)

FN1CCOC(Br)C1 + C → CF + BrC1CNCCO1; broken F-N in FN1CCOC(Br)C1 287, C-H in C 438; formed F-C in CF 461, N-H in BrC1CNCCO1 407; ΔH 725 - 868 = -143 kJ/mol

COC(=O)c1cccc(CCO)c1 + C → CCCc1cccc(C(=O)OC)c1 + O; broken C-O in COC(=O)c1cccc(CCO)c1 399, C-H in C 438; formed C-C in CCCc1cccc(C(=O)OC)c1 377, O-H in O 496; ΔH 837 - 873 = -36 kJ/mol

C=CC(O)=CC(=O)CS(C)(=O)=O + OO → CS(=O)(=O)CC(=O)O + C=CC(O)=CO; broken C-C in C=CC(O)=CC(=O)CS(C)(=O)=O 471, O-O in OO 210; formed C-O in CS(=O)(=O)CC(=O)O 461, C-O in C=CC(O)=CO 464; ΔH 681 - 925 = -244 kJ/mol

CCN1CCC(C(C)=O)CC1 + O → CC(=O)C1CCN(O)CC1 + CC; broken N-C in CCN1CCC(C(C)=O)CC1 338, O-H in O 496; formed N-O in CC(=O)C1CCN(O)CC1 267, C-H in CC 423; ΔH 834 - 690 = 144 kJ/mol

CS(=O)(=O)c1nn[nH]n1 + C → Cn1nnc(S(C)(=O)=O)n1 + [H][H]; broken N-H in CS(=O)(=O)c1nn[nH]n1 481, C-H in C 438; formed N-C in Cn1nnc(S(C)(=O)=O)n1 437, H-H in [H][H] 435; ΔH 919 - 872 = 47 kJ/mol

c1cncc(CCCc2ccc3cccnc3c2)c1 + OO → OCc1ccc2cccnc2c1 + OCCc1cccnc1; broken C-C in c1cncc(CCCc2ccc3cccnc3c2)c1 327, O-O in OO 210; formed C-O in OCc1ccc2cccnc2c1 339, C-O in OCCc1cccnc1 398; ΔH 537 - 737 = -200 kJ/mol

CCNC(=O)CCl + CCl → C + O=C(CCl)NCCCl; broken H-C in CCNC(=O)CCl 428, C-Cl in CCl 350; formed H-C in C 438, C-Cl in O=C(CCl)NCCCl 359; ΔH 778 - 797 = -19 kJ/mol